Tautomers, computed (isolated molecules, 298.15 K, machine-learned potential, ±0.3 kcal/mol)

tautomer A: tautomer B; ΔH (A to B) (kcal/mol); ΔG (A to B) (kcal/mol)
CSc1ccncc1S: CSC1C=CN=CC1=S; 28.3; 28.3
Fc1nc[nH]n1: Fc1ncn[nH]1; 1.9; 1.9
Fc1nc[nH]n1: Fc1nnc[nH]1; 8.8; 8.6
C#CCC(=O)Cl: C#CC=C(O)Cl; 11.7; 12.3